# Conformers, computed (isolated molecules, atoms numbered as in the SMILES, hydrogens last, from a machine-learned potential, ±0.4 kJ/mol)

## C[C@@H](O[C@H]1CCSO1)C(N)=O

conformer: shape | ΔE (kJ/mol)
- 1: C1-C2-O3-C4 -139°; C2-O3-C4-C5 168°; C1-C2-C9-N10 -109°; C2-C9-N10-H21 -174° | 0.00
- 2: C1-C2-O3-C4 -105°; C2-O3-C4-C5 171°; C1-C2-C9-N10 -146°; C2-C9-N10-H21 -172° | 0.07
- 3: C1-C2-O3-C4 -139°; C2-O3-C4-C5 166°; C1-C2-C9-N10 -117°; C2-C9-N10-H21 -173° | 11.46
- 4: C1-C2-O3-C4 52°; C2-O3-C4-C5 164°; C1-C2-C9-N10 -150°; C2-C9-N10-H21 -9° | 17.35

## C[C@@H](O[C@H]1CNCO1)S(N)(=O)=O

- 1: C1-C2-O3-C4 -121°; C2-O3-C4-C5 -153°; C1-C2-S9-N10 -56°; C2-S9-N10-H23 120° | 0.00
- 2: C1-C2-O3-C4 -123°; C2-O3-C4-C5 -155°; C1-C2-S9-N10 71°; C2-S9-N10-H23 112° | 2.90
- 3: C1-C2-O3-C4 -104°; C2-O3-C4-C5 -167°; C1-C2-S9-N10 -179°; C2-S9-N10-H23 122° | 7.84
- 4: C1-C2-O3-C4 37°; C2-O3-C4-C5 167°; C1-C2-S9-N10 177°; C2-S9-N10-H23 59° | 9.44
- 5: C1-C2-O3-C4 -93°; C2-O3-C4-C5 -177°; C1-C2-S9-N10 -179°; C2-S9-N10-H23 109° | 10.08

## C[C@@H](O[C@@H]1COCC[C@@H]1CCCC1CCCC1)N(C)C

- 1: C1-C2-O3-C4 -86°; C2-O3-C4-C5 -74°; C8-C9-C10-C11 177°; C9-C10-C11-C12 176°; C10-C11-C12-C13 -84°; O3 on C4 axial; C10 on C9 equatorial | 0.00
- 2: C1-C2-O3-C4 -167°; C2-O3-C4-C5 -99°; C8-C9-C10-C11 60°; C9-C10-C11-C12 55°; C10-C11-C12-C13 57°; O3 on C4 axial; C10 on C9 equatorial | 0.70
- 3: C1-C2-O3-C4 -168°; C2-O3-C4-C5 -105°; C8-C9-C10-C11 65°; C9-C10-C11-C12 174°; C10-C11-C12-C13 63°; O3 on C4 axial; C10 on C9 equatorial | 4.04
- 4: C1-C2-O3-C4 -151°; C2-O3-C4-C5 -125°; C8-C9-C10-C11 173°; C9-C10-C11-C12 -62°; C10-C11-C12-C13 -178°; O3 on C4 axial; C10 on C9 equatorial | 9.10
- 5: C1-C2-O3-C4 78°; C2-O3-C4-C5 -73°; C8-C9-C10-C11 65°; C9-C10-C11-C12 179°; C10-C11-C12-C13 -85°; O3 on C4 axial; C10 on C9 equatorial | 22.79

## C[C@@H](O[C@@H]1COCC[C@H]1CCCC1CCCC1)N(C)C

- 1: C1-C2-O3-C4 -169°; C2-O3-C4-C5 -107°; C8-C9-C10-C11 -57°; C9-C10-C11-C12 -59°; C10-C11-C12-C13 -175°; O3 on C4 equatorial; C10 on C9 equatorial | 0.00
- 2: C1-C2-O3-C4 -168°; C2-O3-C4-C5 -110°; C8-C9-C10-C11 -63°; C9-C10-C11-C12 -172°; C10-C11-C12-C13 -178°; O3 on C4 equatorial; C10 on C9 equatorial | 0.00
- 3: C1-C2-O3-C4 -167°; C2-O3-C4-C5 -95°; C8-C9-C10-C11 70°; C9-C10-C11-C12 -180°; C10-C11-C12-C13 -177° | 24.02
- 4: C1-C2-O3-C4 -83°; C2-O3-C4-C5 -87°; C8-C9-C10-C11 177°; C9-C10-C11-C12 56°; C10-C11-C12-C13 -179° | 29.74

## C[C@@H](O[C@H]1COCC[C@@H]1CCCC1CCCC1)N(C)C

- 1: C1-C2-O3-C4 -161°; C2-O3-C4-C5 88°; C8-C9-C10-C11 64°; C9-C10-C11-C12 177°; C10-C11-C12-C13 -177°; O3 on C4 equatorial; C10 on C9 equatorial | 0.00
- 2: C1-C2-O3-C4 -150°; C2-O3-C4-C5 91°; C8-C9-C10-C11 -56°; C9-C10-C11-C12 174°; C10-C11-C12-C13 77°; O3 on C4 equatorial; C10 on C9 equatorial | 2.08
- 3: C1-C2-O3-C4 -165°; C2-O3-C4-C5 85°; C8-C9-C10-C11 76°; C9-C10-C11-C12 -173°; C10-C11-C12-C13 -57°; O3 on C4 axial; C10 on C9 axial | 12.61
- 4: C1-C2-O3-C4 -58°; C2-O3-C4-C5 178°; C8-C9-C10-C11 71°; C9-C10-C11-C12 -179°; C10-C11-C12-C13 -61°; O3 on C4 axial; C10 on C9 axial | 18.63
- 5: C1-C2-O3-C4 56°; C2-O3-C4-C5 89°; C8-C9-C10-C11 63°; C9-C10-C11-C12 172°; C10-C11-C12-C13 175°; O3 on C4 axial; C10 on C9 axial | 19.99

## C[C@@H](O[C@H]1COCC[C@H]1CCCC1CCCC1)N(C)C

- 1: C1-C2-O3-C4 180°; C2-O3-C4-C5 50°; C8-C9-C10-C11 -60°; C9-C10-C11-C12 97°; C10-C11-C12-C13 -175°; O3 on C4 axial; C10 on C9 equatorial | 0.00
- 2: C1-C2-O3-C4 -70°; C2-O3-C4-C5 106°; C8-C9-C10-C11 -166°; C9-C10-C11-C12 177°; C10-C11-C12-C13 67° | 8.42
- 3: C1-C2-O3-C4 -118°; C2-O3-C4-C5 76°; C8-C9-C10-C11 -106°; C9-C10-C11-C12 64°; C10-C11-C12-C13 179°; O3 on C4 equatorial; C10 on C9 axial | 15.15
- 4: C1-C2-O3-C4 -170°; C2-O3-C4-C5 137°; C8-C9-C10-C11 -77°; C9-C10-C11-C12 179°; C10-C11-C12-C13 177° | 20.74
- 5: C1-C2-O3-C4 50°; C2-O3-C4-C5 131°; C8-C9-C10-C11 72°; C9-C10-C11-C12 -177°; C10-C11-C12-C13 -179°; O3 on C4 equatorial; C10 on C9 axial | 24.30